Enthalpies of isomers, computed (gas phase, 298.15 K, ±0.2 kcal/mol)

C12H23N3Si

isomer	relative enthalpy (kcal/mol)
C[Si](C)(C)[C@@H]1CC[C@H](Cc2ncc[nH]2)CN1	0.6
C[Si](C)(C)[C@@H]1CC[C@@H](Cc2ncc[nH]2)CN1	0.0

C11H22OS

isomer	relative enthalpy (kcal/mol)
CS[C@@H]1CCCCC[C@H](CCO)C1	2.0
CS[C@@H]1CCCCC[C@@H](CCO)C1	0.0